Relaxed molecules, calculated positions (Å). Atoms in the order of the SMILES, hydrogens last

atom  x (Å)   y (Å)   z (Å)
Br1   2.039   0.959   -2.309
C2    0.264   0.165   -2.138
C3    0.325   -1.206  -1.504
C4    0.826   -1.197  -0.058
C5    0.010   -0.317  0.836
C6    0.304   0.942   1.281
C7    -0.737  1.517   2.064
C8    -1.809  0.684   2.195
S9    -1.556  -0.798  1.373
H10   -0.131  0.131   -3.147
H11   -0.308  0.867   -1.538
H12   -0.690  -1.614  -1.529
H13   0.954   -1.862  -2.105
H14   0.831   -2.220  0.320
H15   1.857   -0.841  -0.035
H16   1.236   1.436   1.049
H17   -0.690  2.499   2.508
H18   -2.725  0.855   2.735

Bonds of each atom but hydrogen, with their lengths:
Br1: C2 1.952
C2: Br1 1.952, C3 1.512, H10 1.084, H11 1.086
C3: C2 1.512, C4 1.530, H12 1.094, H13 1.090
C4: C3 1.530, C5 1.496, H14 1.091, H15 1.091
C5: C4 1.496, C6 1.367, S9 1.724
C6: C5 1.367, C7 1.424, H16 1.080
C7: C6 1.424, C8 1.364, H17 1.079
C8: C7 1.364, S9 1.713, H18 1.077
S9: C5 1.724, C8 1.713

Aromatic bonds: C5:C6, C5:S9, C6:C7, C7:C8, C8:S9

SMILES: BrCCCc1cccs1

---

atom  x (Å)   y (Å)   z (Å)
C1    0.658   4.328   3.902
O2    0.033   3.634   2.820
C3    0.639   2.484   2.474
O4    1.628   2.063   3.024
C5    -0.067  1.835   1.355
C6    0.385   0.675   0.854
C7    -0.242  -0.031  -0.237
C8    0.236   -1.193  -0.723
C9    -0.383  -1.915  -1.812
C10   0.096   -3.071  -2.288
C11   -0.510  -3.863  -3.413
C12   -1.709  -3.242  -3.973
N13   -2.654  -2.730  -4.397
H14   0.059   5.216   4.066
H15   0.673   3.704   4.792
H16   1.678   4.594   3.640
H17   -0.948  2.327   0.965
H18   1.276   0.243   1.297
H19   -1.136  0.403   -0.674
H20   1.131   -1.621  -0.281
H21   -1.278  -1.484  -2.251
H22   0.989   -3.503  -1.852
H23   -0.772  -4.865  -3.071
H24   0.216   -3.991  -4.218

Bonds of each atom but hydrogen, with their lengths:
C1: O2 1.429, H14 1.084, H15 1.087, H16 1.086
O2: C1 1.429, C3 1.345
C3: O2 1.345, O4 1.207, C5 1.474
O4: C3 1.207
C5: C3 1.474, C6 1.342, H17 1.082
C6: C5 1.342, C7 1.443, H18 1.085
C7: C6 1.443, C8 1.347, H19 1.086
C8: C7 1.347, C9 1.446, H20 1.086
C9: C8 1.446, C10 1.339, H21 1.086
C10: C9 1.339, C11 1.503, H22 1.084
C11: C10 1.503, C12 1.462, H23 1.091, H24 1.092
C12: C11 1.462, N13 1.155
N13: C12 1.155

Double bonds: C3=O4, C5=C6, C7=C8, C9=C10
Triple bond: C12#N13

SMILES: COC(=O)/C=C/C=C/C=C/CC#N

---

atom  x (Å)   y (Å)   z (Å)
O1    0.255   2.484   -0.156
C2    -0.782  2.104   -0.651
C3    -1.427  0.778   -0.366
C4    -0.564  -0.197  0.427
O5    -0.169  0.359   1.668
C6    0.631   -0.696  -0.383
C7    1.402   -1.745  0.387
Cl8   2.775   -2.358  -0.578
H9    -1.330  2.760   -1.349
H10   -1.745  0.340   -1.316
H11   -2.345  0.997   0.189
H12   -1.184  -1.057  0.687
H13   0.320   1.164   1.460
H14   1.290   0.137   -0.627
H15   0.278   -1.125  -1.322
H16   1.813   -1.341  1.306
H17   0.780   -2.604  0.623

Bonds of each atom but hydrogen, with their lengths:
O1: C2 1.210
C2: O1 1.210, C3 1.502, H9 1.104
C3: C2 1.502, C4 1.525, H10 1.093, H11 1.095
C4: C3 1.525, O5 1.416, C6 1.527, H12 1.092
O5: C4 1.416, H13 0.965
C6: C4 1.527, C7 1.513, H14 1.090, H15 1.091
C7: C6 1.513, Cl8 1.787, H16 1.085, H17 1.086
Cl8: C7 1.787

Double bond: O1=C2

SMILES: O=CC[C@H](O)CCCl